Molecules in contact, computed (isolated molecules, best geometry found, against the relaxed molecules far apart, machine-learned potential, ±0.4 kJ/mol)

| pair | energy gained on contact (kJ/mol) | closest contact |
| --- | --- | --- |
| CC(=O)C(O)O with CNC | 45 | H···N 1.82 Å |
| SC1CCCC1 with CSC | 17 | H···H 2.60 Å |
| N/C=C/C=C=O with N | 20 | H···N 2.15 Å |
| CN with Fc1ccccc1 | 12 | H···C 2.76 Å |
| OCS with C | 7 | H···H 2.54 Å |
| CC(=N)P(C)C with C1CO1 | 26 | H···O 2.50 Å |
| CC(=S)P(C)C with CS | 19 | H···H 2.58 Å |
| c1ccccc1 with C=CC=O | 15 | C···H 2.83 Å |

22
CC(=O)C(O)O and CNC, energy gained on contact 45 kJ/mol
C 1.17 2.07 -1.33
C 0.19 1.74 -0.25
O 0.48 1.66 0.92
C -1.25 1.43 -0.70
O -2.08 1.38 0.42
O -1.22 0.23 -1.42
H 2.17 2.18 -0.91
H 0.88 3.01 -1.81
H 1.15 1.30 -2.09
H -1.62 2.19 -1.38
H -1.49 1.34 1.18
H -0.90 -0.48 -0.82
C -0.57 -1.55 1.68
N -0.23 -1.77 0.28
C 1.21 -1.91 0.08
H -1.64 -1.45 1.78
H -0.11 -0.61 2.01
H -0.21 -2.35 2.33
H -0.69 -2.61 -0.04
H 1.42 -2.13 -0.97
H 1.65 -2.70 0.70
H 1.70 -0.97 0.34

25
SC1CCCC1 and CSC, energy gained on contact 17 kJ/mol
S -0.43 1.91 -1.22
C 0.25 0.24 -1.01
C 1.50 0.29 -0.12
C 2.26 -1.01 -0.45
C 1.58 -1.59 -1.71
C 0.76 -0.43 -2.28
H -1.47 1.56 -2.00
H -0.50 -0.38 -0.53
H 1.24 0.38 0.93
H 2.09 1.17 -0.40
H 2.20 -1.71 0.38
H 3.31 -0.80 -0.62
H 0.92 -2.41 -1.44
H 2.30 -1.98 -2.43
H 1.39 0.27 -2.82
H -0.05 -0.75 -2.94
C -0.92 1.14 2.79
S -1.46 -0.50 2.29
C -2.93 -0.01 1.36
H -0.74 1.76 1.91
H 0.01 1.02 3.34
H -1.66 1.61 3.43
H -3.36 -0.92 0.94
H -3.65 0.46 2.01
H -2.65 0.67 0.56

15
N/C=C/C=C=O and N, energy gained on contact 20 kJ/mol
N -0.40 -1.04 -0.75
C -0.48 0.08 0.06
C -1.01 1.26 -0.27
C -1.15 2.36 0.69
C -1.68 3.53 0.38
O -2.14 4.56 0.11
H 0.41 -1.63 -0.58
H -0.53 -0.85 -1.73
H -0.11 -0.08 1.07
H -1.38 1.42 -1.27
H -0.81 2.25 1.71
N 2.10 -2.80 0.05
H 2.32 -3.55 -0.59
H 2.95 -2.26 0.18
H 1.91 -3.24 0.94